## Computed reaction thermochemistry (gas phase, 298.15 K, ±0.4 to 1.2 kcal/mol)

reaction                                                                                                                                heat of reaction (kcal/mol)
C=CCc1cc(=O)cco1 + Br (hydrogen bromide) -> CC(Br)Cc1cc(=O)cco1                                                                         -19.5
C=CCc1cc(=O)cco1 + O[N+](=O)[O-] (nitric acid) -> C=CCc1cc(=O)c([N+](=O)[O-])co1 + O (water)                                            -21.4
C=CCc1cc(=O)cco1 + O (water) -> O=c1ccoc(CCCO)c1                                                                                        -9.3
C=CCc1cc(=O)cco1 + ClCl (chlorine) -> C=CC(Cl)c1cc(=O)cco1 + Cl (hydrogen chloride)                                                     -26.5
C=CCc1cc(=O)cco1 + C=CC=C (1,3-butadiene) -> O=c1ccoc(CC2CC=CCC2)c1                                                                     -40.9
C=CCc1cc(=O)cco1 + O (water) -> CC(O)Cc1cc(=O)cco1                                                                                      -12.8
C=CCc1cc(=O)cco1 + Br (hydrogen bromide) -> O=c1ccoc(CCCBr)c1                                                                           -18.0
C=CCc1cc(=O)cco1 + Cl (hydrogen chloride) -> O=c1ccoc(CCCCl)c1                                                                          -15.7
O=S(=O)(Nc1cnc[nH]1)C12CCCC1CC(CCO)C2 + ClCl (chlorine) -> O=S(=O)(Nc1cnc(Cl)[nH]1)C12CCCC1CC(CCO)C2 + Cl (hydrogen chloride)           -25.7
O=S(=O)(Nc1cnc[nH]1)C12CCCC1CC(CCO)C2 -> O=CCC1CC2CCCC2(S(=O)(=O)Nc2cnc[nH]2)C1 + [H][H] (hydrogen)                                     17.3
O=S(=O)(Nc1cnc[nH]1)C12CCCC1CC(CCO)C2 + O[N+](=O)[O-] (nitric acid) -> O=[N+]([O-])c1nc[nH]c1NS(=O)(=O)C12CCCC1CC(CCO)C2 + O (water)    -34.0
O=S(=O)(Nc1cnc[nH]1)C12CCCC1CC(CCO)C2 + ClCl (chlorine) -> O=S(=O)(Nc1cnc[nH]1)C12CCCC1CC(CCO)C2Cl + Cl (hydrogen chloride)             -29.3
O=S(=O)(Nc1cnc[nH]1)C12CCCC1CC(CCO)C2 + C (methane) -> CC1CC2CCCC2(S(=O)(=O)Nc2cnc[nH]2)C1 + CCO (ethanol)                              2.7
O=S(=O)(Nc1cnc[nH]1)C12CCCC1CC(CCO)C2 + ClCl (chlorine) -> O=S(=O)(Nc1cnc[nH]1)C12CCCC1CC(Cl)(CCO)C2 + Cl (hydrogen chloride)           -29.7
O=S(=O)(Nc1cnc[nH]1)C12CCCC1CC(CCO)C2 + C (methane) -> CCC1CC2CCCC2(S(=O)(=O)Nc2cnc[nH]2)C1 + CO (methanol)                             6.1
O=S(=O)(Nc1cnc[nH]1)C12CCCC1CC(CCO)C2 + O[N+](=O)[O-] (nitric acid) -> O=[N+]([O-])c1ncc(NS(=O)(=O)C23CCCC2CC(CCO)C3)[nH]1 + O (water)  -25.9
C=C(C)C=CC(C=O)S(C)=O + [H][H] (hydrogen) -> CC(C)C=CC(C=O)S(C)=O                                                                       -24.7
C=C(C)C=CC(C=O)S(C)=O + C=C (ethylene) -> CC1=CC(C(C=O)S(C)=O)CCC1                                                                      -39.0
C=C(C)C=CC(C=O)S(C)=O + BrBr (bromine) -> CS(=O)C(C=O)C=CC(C)(Br)CBr                                                                    -24.6
C=C(C)C=CC(C=O)S(C)=O + OO (hydrogen peroxide) -> C=C(C)C=CC(C(=O)O)S(C)=O + O (water)                                                  -87.8
C=C(C)C=CC(C=O)S(C)=O + CN (methylamine) -> C=C(C)C=CC(C=NC)S(C)=O + O (water)                                                          -6.0
C=C(C)C=CC(C=O)S(C)=O + ClCl (chlorine) -> C=C(C)C=CC(Cl)(C=O)S(C)=O + Cl (hydrogen chloride)                                           -26.2
C=C(C)C=CC(C=O)S(C)=O + Br (hydrogen bromide) -> CS(=O)C(C=O)C=CC(C)(C)Br                                                               -14.7
C=C(C)C=CC(C=O)S(C)=O + Br (hydrogen bromide) -> C=C(C)CC(Br)C(C=O)S(C)=O                                                               -11.6
CC(Cl)C(N)=O + C (methane) -> CC(N)=O (acetamide) + CCCl (chloroethane)                                                                 3.8
CC(Cl)C(N)=O + ClCl (chlorine) -> CC(Cl)(Cl)C(N)=O + Cl (hydrogen chloride)                                                             -25.3
CC(Cl)C(N)=O -> C=CC(N)=O + Cl (hydrogen chloride)                                                                                      15.9
CC(Cl)C(N)=O + ClCl (chlorine) -> NC(=O)C(Cl)CCl + Cl (hydrogen chloride)                                                               -26.2
CC(Cl)C(N)=O + O (water) -> CC(O)C(N)=O + Cl (hydrogen chloride)                                                                        3.1
CC(Cl)C(N)=O + C (methane) -> CC (ethane) + NC(=O)CCl                                                                                   5.7
CC(Cl)C(N)=O + O (water) -> CC(Cl)C(=O)O + N (ammonia)                                                                                  4.3